Electron affinities of radicals (computed, isolated molecules, 298.15 K, machine-learned potential, ±2 kJ/mol):

| radical | anion | electron affinity (kJ/mol) |
| --- | --- | --- |
| N#C[CH]C=NCN | N#C[CH-]C=NCN | 250 |
| N#C[CH]C=NC[N+](=O)[O-] | N#C[CH-]C=NC[N+](=O)[O-] | 300 |
| N#C[CH]C=NCc1ccccc1 | N#C[CH-]C=NCc1ccccc1 | 246 |
| N#C[CH]N=CCC(F)(F)F | N#C[CH-]N=CCC(F)(F)F | 213 |